# Conformers (computed, isolated molecules, atoms numbered as in the SMILES, hydrogens last, from a machine-learned potential, ±0.1 kcal/mol)

## O=C/C=C/CC(F)(F)F

conformer,shape,relative energy (kcal/mol)
1,O1-C2-C3-C4 -179°; C3-C4-C5-C6 124°; C4-C5-C6-F7 179°,0.00
2,O1-C2-C3-C4 -180°; C3-C4-C5-C6 1°; C4-C5-C6-F7 60°,1.21
3,O1-C2-C3-C4 -2°; C3-C4-C5-C6 122°; C4-C5-C6-F7 58°,1.96
4,O1-C2-C3-C4 0°; C3-C4-C5-C6 -1°; C4-C5-C6-F7 61°,2.59

## O=C(O)[C@@H](CC1CCC1)C1CCC1

conformer,shape,relative energy (kcal/mol)
1,O1-C2-O3-H14 0°; O1-C2-C4-C5 -56°; C2-C4-C5-C6 -67°; C4-C5-C6-C7 178°; C2-C4-C10-C11 65°,0.00
2,O1-C2-O3-H14 0°; O1-C2-C4-C5 -111°; C2-C4-C5-C6 59°; C4-C5-C6-C7 -178°; C2-C4-C10-C11 68°,0.61
3,O1-C2-O3-H14 0°; O1-C2-C4-C5 127°; C2-C4-C5-C6 -62°; C4-C5-C6-C7 -173°; C2-C4-C10-C11 61°,1.07
4,O1-C2-O3-H14 0°; O1-C2-C4-C5 121°; C2-C4-C5-C6 -64°; C4-C5-C6-C7 73°; C2-C4-C10-C11 158°,1.19
5,O1-C2-O3-H14 0°; O1-C2-C4-C5 -112°; C2-C4-C5-C6 65°; C4-C5-C6-C7 -81°; C2-C4-C10-C11 174°,1.99

## CSc1ccnc(N)c1

conformer,shape,relative energy (kcal/mol)
1,C1-S2-C3-C4 -180°; N6-C7-N8-H15 153°,0.00
2,C1-S2-C3-C4 0°; N6-C7-N8-H15 -153°,0.15

## CC(C)c1ccccc1CO

conformer,shape,relative energy (kcal/mol)
1,C1-C2-C4-C5 -55°; C8-C9-C10-O11 111°; C9-C10-O11-H25 -50°,0.00
2,C1-C2-C4-C5 -64°; C8-C9-C10-O11 110°; C9-C10-O11-H25 -180°,1.19
3,C1-C2-C4-C5 -62°; C8-C9-C10-O11 0°; C9-C10-O11-H25 178°,1.61
4,C1-C2-C4-C5 -102°; C8-C9-C10-O11 82°; C9-C10-O11-H25 -175°,2.35
5,C1-C2-C4-C5 122°; C8-C9-C10-O11 -76°; C9-C10-O11-H25 -47°,2.76

## C#C[C@H]1CC[C@H](C(F)(F)F)CC1

conformer,shape,relative energy (kcal/mol)
1,C5-C6-C7-F8 178°; C2 on C3 equatorial; C7 on C6 equatorial,0.00
2,C5-C6-C7-F8 -64°; C2 on C3 axial; C7 on C6 axial,1.88
3,C5-C6-C7-F8 54°,5.71
4,C5-C6-C7-F8 -178°,5.85

## FC(F)(F)C1(CCn2ccnn2)CC1

conformer,shape,relative energy (kcal/mol)
1,F1-C2-C5-C6 -53°; C2-C5-C6-C7 -68°; C5-C6-C7-N8 -58°; C6-C7-N8-C9 107°,0.00
2,F1-C2-C5-C6 176°; C2-C5-C6-C7 70°; C5-C6-C7-N8 170°; C6-C7-N8-C9 97°,1.81
3,F1-C2-C5-C6 176°; C2-C5-C6-C7 70°; C5-C6-C7-N8 171°; C6-C7-N8-C9 108°,1.82
4,F1-C2-C5-C6 -60°; C2-C5-C6-C7 75°; C5-C6-C7-N8 63°; C6-C7-N8-C9 73°,2.35
5,F1-C2-C5-C6 66°; C2-C5-C6-C7 -64°; C5-C6-C7-N8 -170°; C6-C7-N8-C9 107°,2.95